Conformers of CCN(C)[C@H]1CC[C@]2(NC(C)=O)CCCC[C@@H]12, computed (gas phase, atoms numbered as in the SMILES, hydrogens last, ±0.4 kJ/mol):

conformer,shape,energy above the lowest (kJ/mol)
1,C1-C2-N3-C4 -81°; C2-N3-C5-C6 157°; C7-C8-N9-C10 -66°; C8-N9-C10-C11 174°; C7 on C8 equatorial; N9 on C8 axial; C5 on C17 equatorial; hydrogen bond N9-H···N3 2.03 Å,0.0
2,C1-C2-N3-C4 -67°; C2-N3-C5-C6 31°; C7-C8-N9-C10 -65°; C8-N9-C10-C11 174°; C7 on C8 equatorial; N9 on C8 axial; C5 on C17 equatorial; hydrogen bond N9-H···N3 2.07 Å,2.6
3,C1-C2-N3-C4 56°; C2-N3-C5-C6 26°; C7-C8-N9-C10 -66°; C8-N9-C10-C11 174°; C7 on C8 equatorial; N9 on C8 axial; C5 on C17 equatorial; hydrogen bond N9-H···N3 2.02 Å,3.2
4,C1-C2-N3-C4 56°; C2-N3-C5-C6 151°; C7-C8-N9-C10 -65°; C8-N9-C10-C11 173°; C7 on C8 equatorial; N9 on C8 axial; C5 on C17 equatorial; hydrogen bond N9-H···N3 2.04 Å,5.5
5,C1-C2-N3-C4 -170°; C2-N3-C5-C6 65°; C7-C8-N9-C10 -64°; C8-N9-C10-C11 176°; C7 on C8 equatorial; N9 on C8 axial; C5 on C17 equatorial,21.1